Bonds broken and formed (calculated, gas phase, 298.15 K, bond dissociation enthalpies in kJ/mol, machine-learned potential, ±2 kJ/mol):

C=CN1CCC(Cl)C1 + hydrogen peroxide (OO) -> water (O) + C=C(O)N1CCC(Cl)C1; broken H-C in C=CN1CCC(Cl)C1 447, O-O in hydrogen peroxide (OO) 210; formed H-O in water (O) 496, C-O in C=C(O)N1CCC(Cl)C1 454; ΔH 657 - 950 = -293 kJ/mol